# Conformers (calculated, gas phase, atoms numbered as in the SMILES, hydrogens last, ±0.4 kJ/mol)

## SCc1cc(Br)nnn1

conformer  shape                                energy above the lowest (kJ/mol)
1          H10-S1-C2-C3 62°; S1-C2-C3-C4 76°    0.0
2          H10-S1-C2-C3 -69°; S1-C2-C3-C4 92°   4.8
3          H10-S1-C2-C3 -168°; S1-C2-C3-C4 63°  7.5

## Sc1[nH]c(C#Cc2cn[nH]c2)cc1CC1CCCC1

conformer  shape                                                          energy above the lowest (kJ/mol)
1          H20-S1-C2-N3 -93°; C12-C13-C14-C15 78°; C13-C14-C15-C16 -178°  0.0
2          H20-S1-C2-N3 -92°; C12-C13-C14-C15 93°; C13-C14-C15-C16 -179°  1.4
3          H20-S1-C2-N3 -92°; C12-C13-C14-C15 92°; C13-C14-C15-C16 -63°   1.4
4          H20-S1-C2-N3 -97°; C12-C13-C14-C15 84°; C13-C14-C15-C16 59°    1.6
5          H20-S1-C2-N3 88°; C12-C13-C14-C15 94°; C13-C14-C15-C16 -64°    1.7

## Sc1cc(C[C@@H]2CCCC[C@H]2Cl)co1

conformer  shape                                                                                               energy above the lowest (kJ/mol)
1          H15-S1-C2-C3 112°; C3-C4-C5-C6 -60°; C4-C5-C6-C7 -61°; C5 on C6 equatorial; Cl12 on C11 equatorial  0.0
2          H15-S1-C2-C3 -110°; C3-C4-C5-C6 85°; C4-C5-C6-C7 -64°; C5 on C6 equatorial; Cl12 on C11 equatorial  2.4
3          H15-S1-C2-C3 7°; C3-C4-C5-C6 81°; C4-C5-C6-C7 66°; C5 on C6 equatorial; Cl12 on C11 equatorial      4.7
4          H15-S1-C2-C3 12°; C3-C4-C5-C6 88°; C4-C5-C6-C7 -60°; C5 on C6 equatorial; Cl12 on C11 equatorial    10.2
5          H15-S1-C2-C3 1°; C3-C4-C5-C6 63°; C4-C5-C6-C7 -137°; C5 on C6 equatorial; Cl12 on C11 equatorial    20.4

## Sc1cc2ccncc2nc1C#C[C@@H]1CCNCO1

conformer  shape                                      energy above the lowest (kJ/mol)
1          H20-S1-C2-C3 -179°; C13 on C14 equatorial  0.0
2          H20-S1-C2-C3 -179°; C13 on C14 equatorial  0.1
3          H20-S1-C2-C3 180°; C13 on C14 axial        2.5
4          H20-S1-C2-C3 178°; C13 on C14 axial        2.7
5          H20-S1-C2-C3 178°; C13 on C14 equatorial   13.7

## Sc1ccc(CC[C@@]23CC[C@@H]2CCCN3)c(Cl)c1

conformer  shape                                                                                                                     energy above the lowest (kJ/mol)
1          H19-S1-C2-C3 -2°; C4-C5-C6-C7 105°; C5-C6-C7-C8 -56°; C6-C7-C8-C9 77°; C7 on C8 axial; C9 on C8 axial; C10 on C11 axial   0.0
2          H19-S1-C2-C3 176°; C4-C5-C6-C7 98°; C5-C6-C7-C8 176°; C6-C7-C8-C9 63°; C7 on C8 axial; C9 on C8 axial; C10 on C11 axial   2.8
3          H19-S1-C2-C3 1°; C4-C5-C6-C7 -106°; C5-C6-C7-C8 63°; C6-C7-C8-C9 55°; C7 on C8 axial; C9 on C8 axial; C10 on C11 axial    3.9
4          H19-S1-C2-C3 174°; C4-C5-C6-C7 106°; C5-C6-C7-C8 -59°; C6-C7-C8-C9 76°; C7 on C8 axial; C9 on C8 axial; C10 on C11 axial  5.3
5          H19-S1-C2-C3 3°; C4-C5-C6-C7 96°; C5-C6-C7-C8 173°; C6-C7-C8-C9 -174°                                                     6.7

## Sc1ccc(CC[C@@]23CC[C@H]2CCCN3)c(Cl)c1

conformer  shape                                                                                                                                energy above the lowest (kJ/mol)
1          H19-S1-C2-C3 13°; C4-C5-C6-C7 100°; C5-C6-C7-C8 -60°; C6-C7-C8-C9 91°; C7 on C8 axial; C9 on C8 equatorial; C10 on C11 equatorial    0.0
2          H19-S1-C2-C3 1°; C4-C5-C6-C7 97°; C5-C6-C7-C8 -176°; C6-C7-C8-C9 81°; C7 on C8 axial; C9 on C8 equatorial; C10 on C11 equatorial     1.4
3          H19-S1-C2-C3 -10°; C4-C5-C6-C7 96°; C5-C6-C7-C8 -177°; C6-C7-C8-C9 80°; C7 on C8 axial; C9 on C8 equatorial; C10 on C11 equatorial   1.5
4          H19-S1-C2-C3 3°; C4-C5-C6-C7 -104°; C5-C6-C7-C8 60°; C6-C7-C8-C9 66°; C7 on C8 axial; C9 on C8 equatorial; C10 on C11 equatorial     3.3
5          H19-S1-C2-C3 -177°; C4-C5-C6-C7 -71°; C5-C6-C7-C8 -71°; C6-C7-C8-C9 86°; C7 on C8 axial; C9 on C8 equatorial; C10 on C11 equatorial  6.5